## Conformers (calculated, gas phase, atoms numbered as in the SMILES, hydrogens last, machine-learned potential, ±0.004 eV)

### C[Si](C)(C)c1cccnc1Cc1ccccc1

{"conformer": "1", "shape": "C1-Si2-C5-C6 -22°; N9-C10-C11-C12 -106°; C10-C11-C12-C13 -146°", "delta_e_ev": 0.000}
{"conformer": "2", "shape": "C1-Si2-C5-C6 4°; N9-C10-C11-C12 -87°; C10-C11-C12-C13 16°", "delta_e_ev": 0.023}
{"conformer": "3", "shape": "C1-Si2-C5-C6 -1°; N9-C10-C11-C12 58°; C10-C11-C12-C13 -103°", "delta_e_ev": 0.057}

### CC(C)[C@H](Nc1nc(P(C)C)ns1)c1nncn1C(=O)O

{"conformer": "1", "shape": "C1-C2-C4-N5 -71°; C2-C4-N5-C6 164°; C4-N5-C6-N7 -17°; N7-C8-P9-C10 -163°; C2-C4-C14-N15 96°", "delta_e_ev": 0.000}
{"conformer": "2", "shape": "C1-C2-C4-N5 -66°; C2-C4-N5-C6 112°; C4-N5-C6-N7 -12°; N7-C8-P9-C10 63°; C2-C4-C14-N15 102°", "delta_e_ev": 0.030}
{"conformer": "3", "shape": "C1-C2-C4-N5 -165°; C2-C4-N5-C6 -69°; C4-N5-C6-N7 -165°; N7-C8-P9-C10 58°; C2-C4-C14-N15 15°", "delta_e_ev": 0.083}
{"conformer": "4", "shape": "C1-C2-C4-N5 173°; C2-C4-N5-C6 169°; C4-N5-C6-N7 -17°; N7-C8-P9-C10 -47°; C2-C4-C14-N15 -107°; hydrogen bond N5-H···O20 2.12 Å", "delta_e_ev": 0.097}

### C=C[C@H](OC/C=C/C(C)(C)C)N(C)C

{"conformer": "1", "shape": "C1-C2-C3-O4 1°; C2-C3-O4-C5 92°; C3-O4-C5-C6 75°; O4-C5-C6-C7 -119°; C6-C7-C8-C9 0°", "delta_e_ev": 0.000}
{"conformer": "2", "shape": "C1-C2-C3-O4 -137°; C2-C3-O4-C5 173°; C3-O4-C5-C6 -65°; O4-C5-C6-C7 116°; C6-C7-C8-C9 119°", "delta_e_ev": 0.011}
{"conformer": "3", "shape": "C1-C2-C3-O4 4°; C2-C3-O4-C5 85°; C3-O4-C5-C6 -171°; O4-C5-C6-C7 3°; C6-C7-C8-C9 -120°", "delta_e_ev": 0.028}
{"conformer": "4", "shape": "C1-C2-C3-O4 4°; C2-C3-O4-C5 88°; C3-O4-C5-C6 -174°; O4-C5-C6-C7 -117°; C6-C7-C8-C9 123°", "delta_e_ev": 0.044}
{"conformer": "5", "shape": "C1-C2-C3-O4 -118°; C2-C3-O4-C5 79°; C3-O4-C5-C6 73°; O4-C5-C6-C7 -119°; C6-C7-C8-C9 -121°", "delta_e_ev": 0.045}